Bond lengths and angles (computed, isolated molecules, atoms numbered as in the SMILES, hydrogens last):

C1CN[C@H]2[C@H](C1)CCCN[C@@H]1CC[C@@H]21:

bond: length (Å)
C1-C2: 1.516
C2-N3: 1.454
N3-C4: 1.466
C4-C5: 1.530
C5-C6: 1.534
C5-C7: 1.556
C7-C8: 1.546
C8-C9: 1.529
C9-N10: 1.458
N10-C11: 1.444
C11-C12: 1.534
C12-C13: 1.545
C13-C14: 1.547
C6-C1: 1.520
C14-C11: 1.545
C14-C4: 1.526

angle: value (degrees)
C2-C1-C6: 109.3
C1-C2-N3: 108.1
C2-N3-C4: 113.5
N3-C4-C5: 109.4
N3-C4-C14: 107.0
C5-C4-C14: 114.6
C4-C5-C6: 109.5
C4-C5-C7: 115.8
C6-C5-C7: 108.1
C5-C6-C1: 113.5
C5-C7-C8: 121.2
C7-C8-C9: 115.7
C8-C9-N10: 112.9
C9-N10-C11: 113.0

C1CN[C@H]2[C@@H](C1)CCCN[C@H]1CC[C@H]21:

bond: length (Å)
C1-C2: 1.525
C2-N3: 1.460
N3-C4: 1.462
C4-C5: 1.540
C5-C6: 1.536
C5-C7: 1.531
C7-C8: 1.535
C8-C9: 1.542
C9-N10: 1.459
N10-C11: 1.442
C11-C12: 1.537
C12-C13: 1.544
C13-C14: 1.545
C6-C1: 1.527
C14-C11: 1.559
C14-C4: 1.515

angle: value (degrees)
C2-C1-C6: 110.2
C1-C2-N3: 113.8
C2-N3-C4: 112.2
N3-C4-C5: 114.0
N3-C4-C14: 109.6
C5-C4-C14: 115.1
C4-C5-C6: 107.7
C4-C5-C7: 116.7
C6-C5-C7: 110.1
C5-C6-C1: 112.0
C5-C7-C8: 118.6
C7-C8-C9: 116.8
C8-C9-N10: 116.2
C9-N10-C11: 116.2

COC[C@H]1O[C@H]1C:

bond: length (Å)
C1-O2: 1.415
O2-C3: 1.410
C3-C4: 1.502
C4-O5: 1.437
O5-C6: 1.431
C6-C7: 1.499
C6-C4: 1.465

angle: value (degrees)
C1-O2-C3: 112.2
O2-C3-C4: 112.3
C3-C4-O5: 117.5
C3-C4-C6: 123.6
O5-C4-C6: 59.1
C4-O5-C6: 61.4
O5-C6-C7: 117.2
O5-C6-C4: 59.5
C7-C6-C4: 124.3